# Dissociation curves (computed, isolated molecules, molecules kept rigid in the shapes that they have in contact, zero with the same shapes far apart, from a machine-learned potential, ±0.4 kJ/mol)

## N[C@@H](O)CCCl and methyl formate (COC=O), H···O

distance (Å)	energy (kJ/mol)
1.75	-8.8
1.95	-21.7
2.15	-24.6
2.35	-23.0
2.55	-19.9
2.85	-14.9
3.15	-10.9
3.65	-6.4
4.15	-3.8
5.15	-1.5
6.15	-0.7
8.15	-0.2

## ethane (CC) and pyrrole (c1cc[nH]c1), C···C

distance (Å)	energy (kJ/mol)
3.27	-3.6
3.47	-8.1
3.67	-9.2
3.87	-8.7
4.07	-7.6
4.37	-5.7
4.67	-4.2
5.17	-2.4
5.67	-1.4
6.67	-0.6
7.67	-0.2
9.67	-0.1

## C[C@@H]1CNC1=O and thiophene (c1ccsc1), N···S

distance (Å)	energy (kJ/mol)
3.24	-11.8
3.44	-19.1
3.64	-20.8
3.84	-19.8
4.04	-17.6
4.34	-13.9
4.64	-10.6
5.14	-6.5
5.64	-4.1
6.64	-1.7
7.64	-0.8
9.64	-0.3

## OC/C=C/S and water (O), O···H

distance (Å)	energy (kJ/mol)
1.53	-8.3
1.73	-24.7
1.93	-28.2
2.13	-26.4
2.33	-22.8
2.63	-17.2
2.93	-12.6
3.43	-7.6
3.93	-4.7
4.93	-2.1
5.93	-1.1
7.93	-0.4

## CC[C@@H](C)[SiH3] and uracil (O=c1cc[nH]c(=O)[nH]1), C···C

distance (Å)	energy (kJ/mol)
3.10	-5.9
3.30	-14.7
3.50	-16.7
3.70	-15.6
3.90	-13.4
4.20	-10.0
4.50	-7.2
5.00	-4.1
5.50	-2.4
6.50	-0.9
7.50	-0.4
9.50	-0.1

## C1COC1 and fluorobenzene (Fc1ccccc1), O···C

distance (Å)	energy (kJ/mol)
2.87	-6.4
3.07	-16.7
3.27	-18.9
3.47	-17.8
3.67	-15.4
3.97	-11.7
4.27	-8.6
4.77	-5.2
5.27	-3.3
6.27	-1.5
7.27	-0.8
9.27	-0.3